Computed bond lengths and angles (isolated molecules, atoms numbered as in the SMILES, hydrogens last):

C=CCC(=N)C(C)=O

{"bond": "C1=C2", "length_angstrom": 1.332}
{"bond": "C2-C3", "length_angstrom": 1.494}
{"bond": "C3-C4", "length_angstrom": 1.511}
{"bond": "C4=N5", "length_angstrom": 1.274}
{"bond": "C4-C6", "length_angstrom": 1.513}
{"bond": "C6-C7", "length_angstrom": 1.500}
{"bond": "C6=O8", "length_angstrom": 1.213}
{"bond": "C1-H9", "length_angstrom": 1.080}
{"bond": "C1-H10", "length_angstrom": 1.082}
{"bond": "C2-H11", "length_angstrom": 1.085}
{"bond": "C3-H12", "length_angstrom": 1.092}
{"bond": "C3-H13", "length_angstrom": 1.091}
{"bond": "N5-H14", "length_angstrom": 1.022}
{"bond": "C7-H15", "length_angstrom": 1.085}
{"bond": "C7-H16", "length_angstrom": 1.089}
{"bond": "C7-H17", "length_angstrom": 1.088}

{"angle": "C1-C2-C3", "value_degrees": 124.2}
{"angle": "C2-C3-C4", "value_degrees": 112.7}
{"angle": "C3-C4-N5", "value_degrees": 126.7}
{"angle": "C3-C4-C6", "value_degrees": 116.1}
{"angle": "N5-C4-C6", "value_degrees": 117.2}
{"angle": "C4-C6-C7", "value_degrees": 117.7}
{"angle": "C4-C6-O8", "value_degrees": 119.2}
{"angle": "C7-C6-O8", "value_degrees": 123.1}

C=CCC(=N)C(N)=O

{"bond": "C1=C2", "length_angstrom": 1.332}
{"bond": "C2-C3", "length_angstrom": 1.494}
{"bond": "C3-C4", "length_angstrom": 1.509}
{"bond": "C4=N5", "length_angstrom": 1.272}
{"bond": "C4-C6", "length_angstrom": 1.517}
{"bond": "C6-N7", "length_angstrom": 1.346}
{"bond": "C6=O8", "length_angstrom": 1.218}
{"bond": "C1-H9", "length_angstrom": 1.080}
{"bond": "C1-H10", "length_angstrom": 1.082}
{"bond": "C2-H11", "length_angstrom": 1.085}
{"bond": "C3-H12", "length_angstrom": 1.092}
{"bond": "C3-H13", "length_angstrom": 1.090}
{"bond": "N5-H14", "length_angstrom": 1.020}
{"bond": "N7-H15", "length_angstrom": 1.004}
{"bond": "N7-H16", "length_angstrom": 1.002}

{"angle": "C1-C2-C3", "value_degrees": 124.2}
{"angle": "C2-C3-C4", "value_degrees": 112.6}
{"angle": "C3-C4-N5", "value_degrees": 126.9}
{"angle": "C3-C4-C6", "value_degrees": 115.4}
{"angle": "N5-C4-C6", "value_degrees": 117.7}
{"angle": "C4-C6-N7", "value_degrees": 114.1}
{"angle": "C4-C6-O8", "value_degrees": 121.0}
{"angle": "N7-C6-O8", "value_degrees": 124.9}

C=CCC(=N)CC#N

{"bond": "C1=C2", "length_angstrom": 1.332}
{"bond": "C2-C3", "length_angstrom": 1.495}
{"bond": "C3-C4", "length_angstrom": 1.514}
{"bond": "C4=N5", "length_angstrom": 1.269}
{"bond": "C4-C6", "length_angstrom": 1.516}
{"bond": "C6-C7", "length_angstrom": 1.463}
{"bond": "C7#N8", "length_angstrom": 1.156}
{"bond": "C1-H9", "length_angstrom": 1.080}
{"bond": "C1-H10", "length_angstrom": 1.082}
{"bond": "C2-H11", "length_angstrom": 1.085}
{"bond": "C3-H12", "length_angstrom": 1.093}
{"bond": "C3-H13", "length_angstrom": 1.094}
{"bond": "N5-H14", "length_angstrom": 1.021}
{"bond": "C6-H15", "length_angstrom": 1.092}
{"bond": "C6-H16", "length_angstrom": 1.087}

{"angle": "C1-C2-C3", "value_degrees": 123.9}
{"angle": "C2-C3-C4", "value_degrees": 113.3}
{"angle": "C3-C4-N5", "value_degrees": 126.5}
{"angle": "C3-C4-C6", "value_degrees": 116.4}
{"angle": "N5-C4-C6", "value_degrees": 117.1}
{"angle": "C4-C6-C7", "value_degrees": 112.4}
{"angle": "C6-C7-N8", "value_degrees": 178.5}

C=CCC(=N)CF

{"bond": "C1=C2", "length_angstrom": 1.332}
{"bond": "C2-C3", "length_angstrom": 1.502}
{"bond": "C3-C4", "length_angstrom": 1.507}
{"bond": "C4=N5", "length_angstrom": 1.269}
{"bond": "C4-C6", "length_angstrom": 1.506}
{"bond": "C6-F7", "length_angstrom": 1.379}
{"bond": "C1-H8", "length_angstrom": 1.080}
{"bond": "C1-H9", "length_angstrom": 1.082}
{"bond": "C2-H10", "length_angstrom": 1.084}
{"bond": "C3-H11", "length_angstrom": 1.089}
{"bond": "C3-H12", "length_angstrom": 1.092}
{"bond": "N5-H13", "length_angstrom": 1.020}
{"bond": "C6-H14", "length_angstrom": 1.090}
{"bond": "C6-H15", "length_angstrom": 1.091}

{"angle": "C1-C2-C3", "value_degrees": 124.4}
{"angle": "C2-C3-C4", "value_degrees": 111.2}
{"angle": "C3-C4-N5", "value_degrees": 120.6}
{"angle": "C3-C4-C6", "value_degrees": 115.2}
{"angle": "N5-C4-C6", "value_degrees": 124.3}
{"angle": "C4-C6-F7", "value_degrees": 110.9}

C=CCC(=N)COC(C)=O

{"bond": "C1=C2", "length_angstrom": 1.332}
{"bond": "C2-C3", "length_angstrom": 1.502}
{"bond": "C3-C4", "length_angstrom": 1.508}
{"bond": "C4=N5", "length_angstrom": 1.270}
{"bond": "C4-C6", "length_angstrom": 1.506}
{"bond": "C6-O7", "length_angstrom": 1.424}
{"bond": "O7-C8", "length_angstrom": 1.351}
{"bond": "C8-C9", "length_angstrom": 1.498}
{"bond": "C8=O10", "length_angstrom": 1.202}
{"bond": "C1-H11", "length_angstrom": 1.080}
{"bond": "C1-H12", "length_angstrom": 1.082}
{"bond": "C2-H13", "length_angstrom": 1.084}
{"bond": "C3-H14", "length_angstrom": 1.093}
{"bond": "C3-H15", "length_angstrom": 1.089}
{"bond": "N5-H16", "length_angstrom": 1.019}
{"bond": "C6-H17", "length_angstrom": 1.092}
{"bond": "C6-H18", "length_angstrom": 1.090}
{"bond": "C9-H19", "length_angstrom": 1.084}
{"bond": "C9-H20", "length_angstrom": 1.087}
{"bond": "C9-H21", "length_angstrom": 1.088}

{"angle": "C1-C2-C3", "value_degrees": 124.2}
{"angle": "C2-C3-C4", "value_degrees": 111.5}
{"angle": "C3-C4-N5", "value_degrees": 120.1}
{"angle": "C3-C4-C6", "value_degrees": 114.5}
{"angle": "N5-C4-C6", "value_degrees": 125.4}
{"angle": "C4-C6-O7", "value_degrees": 109.1}
{"angle": "C6-O7-C8", "value_degrees": 114.9}
{"angle": "O7-C8-C9", "value_degrees": 110.9}
{"angle": "O7-C8-O10", "value_degrees": 123.1}
{"angle": "C9-C8-O10", "value_degrees": 126.0}

C=CCC(=N)C[SiH3]

{"bond": "C1=C2", "length_angstrom": 1.332}
{"bond": "C2-C3", "length_angstrom": 1.494}
{"bond": "C3-C4", "length_angstrom": 1.519}
{"bond": "C4=N5", "length_angstrom": 1.274}
{"bond": "C4-C6", "length_angstrom": 1.500}
{"bond": "C6-Si7", "length_angstrom": 1.880}
{"bond": "C1-H8", "length_angstrom": 1.080}
{"bond": "C1-H9", "length_angstrom": 1.082}
{"bond": "C2-H10", "length_angstrom": 1.085}
{"bond": "C3-H11", "length_angstrom": 1.093}
{"bond": "C3-H12", "length_angstrom": 1.093}
{"bond": "N5-H13", "length_angstrom": 1.020}
{"bond": "C6-H14", "length_angstrom": 1.092}
{"bond": "C6-H15", "length_angstrom": 1.090}
{"bond": "Si7-H16", "length_angstrom": 1.479}
{"bond": "Si7-H17", "length_angstrom": 1.472}
{"bond": "Si7-H18", "length_angstrom": 1.476}

{"angle": "C1-C2-C3", "value_degrees": 124.1}
{"angle": "C2-C3-C4", "value_degrees": 113.8}
{"angle": "C3-C4-N5", "value_degrees": 125.2}
{"angle": "C3-C4-C6", "value_degrees": 115.5}
{"angle": "N5-C4-C6", "value_degrees": 119.3}
{"angle": "C4-C6-Si7", "value_degrees": 110.7}